## Computed reaction thermochemistry (isolated molecules, 298.15 K, ±2 kJ/mol)

reaction: type | heat of reaction (kJ/mol)
OOCC1CO1 + C (methane) ⇌ CC1CO1 (methyloxirane) + COO (methyl hydroperoxide): exchange of groups with methane | 23.7
CCP(=O)(OC)OC + C (methane) ⇌ CC (ethane) + COP(C)(=O)OC: exchange of groups with methane | 5.9
CC=C=CN + ClCl (chlorine) ⇌ NC=C=CCCl + Cl (hydrogen chloride): chlorination of a saturated carbon | -116.3
C=CCNC=CN + C (methane) ⇌ C=CC (propene) + CNC=CN: exchange of groups with methane | 17.2
COC1(C)CCS1 + ClCl (chlorine) ⇌ COC1(CCl)CCS1 + Cl (hydrogen chloride): chlorination of a saturated carbon | -118.0
C#CCC(CCC)N=O + [H][H] (hydrogen) ⇌ C=CCC(CCC)N=O: hydrogenation of the C#C bond to C=C | -169.1
O=CC(=O)O + CO (methanol) ⇌ COC(O)C(=O)O: addition of methanol to the carbonyl group | -63.6